Enthalpies of isomers (calculated, gas phase, 298.15 K, from a machine-learned potential, ±0.018 eV):

C16H26OS

isomer: relative enthalpy (eV)
CC[C@H]1C[C@H](C)[C@H]1C[C@H]1C[C@@H]2[C@@H]3CCSC[C@]32O1: 0.977
CC[C@H]1C[C@H](C)[C@@H]1C[C@H]1C[C@@H]2[C@H]3CCSC[C@]32O1: 0.000

C9H17ClO2

CCO[C@]1(C)CC[C@@H](CCl)OC1: 1.141
C[C@H](CCl)OC(=O)CC(C)(C)C: 0.000